Enthalpies of isomers, computed (isolated molecules, 298.15 K):

**C9H15FSi (±0.009 eV)**

isomer,enthalpy above the lowest of these (eV)
C[Si](C)(C)/C=C/C=C/C=C\F,0.000
C[Si](C)(C)/C=C/C=C\C=C/F,0.016
C[Si](C)(C)/C=C/C=C/C=C/F,0.020
C[Si](C)(C)/C=C/C=C\C=C\F,0.080

**C6H11FN2O (±0.02 eV)**

isomer,enthalpy above the lowest of these (eV)
CN(C)N1C[C@@H](F)CC1=O,0.000
O/N=C/[C@@H]1CC[C@@H](F)CN1,0.816
CN(C)[C@@H]1CC(=O)N(F)C1,1.447

**C14H12N2 (±0.03 eV)**

isomer,enthalpy above the lowest of these (eV)
N#Cc1ccc2cnc3c(c2c1)CCCC3,0.000
c1c[nH]c(Cc2nccc3ccccc23)c1,0.243
N#Cc1ccc(-c2ccc(CN)cc2)cc1,0.444
c1ccc2cc(Cc3ccn[nH]3)ccc2c1,0.463
C(=N\c1ccccc1)/c1cnc2c(c1)CC2,1.883
C#Cc1cc2c(c3nnccc13)CCCC2,2.499
C(#Cn1cccc1)c1cccc2c1NCC2,2.553

**C5H9NO2S (±0.008 eV)**

isomer,enthalpy above the lowest of these (eV)
O=C1N[C@@H](S)[C@@H]1CCO,0.000
O=C1N[C@@H](S)[C@H]1CCO,0.024

**C12H21NO2S (±0.011 eV)**

isomer,enthalpy above the lowest of these (eV)
CC(C)(C)[C@@]12CO[C@@H](C(N)=O)C[C@@H]1CCS2,0.000
CC(C)(C)[C@@]12CO[C@H](C(N)=O)C[C@@H]1CCS2,0.018
CC(C)(C)[C@@]12CO[C@@H](C(N)=O)C[C@H]1CCS2,0.362
CC(C)(C)[C@@]12CO[C@H](C(N)=O)C[C@H]1CCS2,0.409

**C11H18N4O (±0.011 eV)**

isomer,enthalpy above the lowest of these (eV)
c1nn[nH]c1CO[C@@H]1CCC[C@H]2CCN[C@@H]21,0.000
c1nn[nH]c1CO[C@@H]1CCC[C@@H]2CCN[C@H]21,0.056
c1nn[nH]c1CO[C@@H]1CCC[C@H]2CCN[C@H]21,0.066
c1nn[nH]c1CO[C@@H]1CCC[C@@H]2CCN[C@@H]21,0.083

**C11H11NO2 (±0.01 eV)**

isomer,enthalpy above the lowest of these (eV)
NC(=O)c1cccc(/C=C\CC=O)c1,0.000
NC(=O)c1cccc(/C=C/CC=O)c1,0.060

**C14H26N4S2Si (±0.013 eV)**

isomer,enthalpy above the lowest of these (eV)
C[Si](C)(C)[C@@H]1C[C@@H]2CCSC[C@H]2[C@H](CNc2cnn[nH]2)S1,0.000
C[Si](C)(C)[C@@H]1C[C@@H]2CCSC[C@@H]2[C@@H](CNc2cnn[nH]2)S1,0.128
C[Si](C)(C)[C@@H]1C[C@H]2CCSC[C@@H]2[C@H](CNc2cnn[nH]2)S1,0.168
C[Si](C)(C)[C@@H]1C[C@H]2CCSC[C@H]2[C@@H](CNc2cnn[nH]2)S1,0.370